**Computed enthalpies of isomers (gas phase, 298.15 K)**

C7H13N (±0.008 eV):

isomer                 enthalpy above the lowest of these (eV)
C[C@@H]1C[N@]1C1CCC1   0.000
C[C@@H]1C[N@@]1C1CCC1  0.000

C7H9O4P (±0.02 eV):

isomer                 enthalpy above the lowest of these (eV)
O=P(O)(O)COc1ccccc1    1.307
COc1ccc(P(=O)(O)O)cc1  1.120
O=P(O)(O)c1ccc(CO)cc1  0.901
O=P(O)(O)OCc1ccccc1    0.135
Cc1cccc(OP(=O)(O)O)c1  0.000

C8H12N2O3S (±0.01 eV):

isomer                          enthalpy above the lowest of these (eV)
CN[C@@H]1Oc2snc(O)c2[C@@H]1CCO  0.033
CN[C@@H]1Oc2snc(O)c2[C@H]1CCO   0.000